Calculated conformers of O=S(=O)(c1cn(CO)cn1)[C@@]1(NO)C[C@@H]1S (gas phase, atoms numbered as in the SMILES, hydrogens last, ±0.004 eV):

{"conformer": "1", "shape": "O1-S2-C4-C5 124°; C5-N6-C7-O8 62°; N6-C7-O8-H20 64°; O1-S2-C11-N12 -178°; S2-C11-N12-O13 92°", "relative_energy_ev": 0.000}
{"conformer": "2", "shape": "O1-S2-C4-C5 4°; C5-N6-C7-O8 97°; N6-C7-O8-H20 -63°; O1-S2-C11-N12 -36°; S2-C11-N12-O13 -73°", "relative_energy_ev": 0.052}
{"conformer": "3", "shape": "O1-S2-C4-C5 -12°; C5-N6-C7-O8 67°; N6-C7-O8-H20 66°; O1-S2-C11-N12 -179°; S2-C11-N12-O13 100°; hydrogen bond O13-H···N10 2.06 Å", "relative_energy_ev": 0.062}
{"conformer": "4", "shape": "O1-S2-C4-C5 4°; C5-N6-C7-O8 64°; N6-C7-O8-H20 65°; O1-S2-C11-N12 -141°; S2-C11-N12-O13 -70°; hydrogen bond O13-H···N10 2.04 Å", "relative_energy_ev": 0.098}
{"conformer": "5", "shape": "O1-S2-C4-C5 -7°; C5-N6-C7-O8 -98°; N6-C7-O8-H20 66°; O1-S2-C11-N12 -32°; S2-C11-N12-O13 -71°", "relative_energy_ev": 0.147}